**Bonds broken and formed (computed, gas phase, 298.15 K, bond dissociation enthalpies in kJ/mol, ±2 kJ/mol)**

COC1CCCCN1 + hydrogen sulfide, S → COC1CCCC(S)N1 + hydrogen, [H][H]; broken C-H in COC1CCCCN1 390.1, S-H in hydrogen sulfide, S 380.5; formed C-S in COC1CCCC(S)N1 301.0, H-H in hydrogen, [H][H] 435.4; ΔH 770.6 - 736.4 = 34.2 kJ/mol

CSC1CCCC(C)N1 + hydrogen sulfide, S → CC1CCCC(S)N1 + methanethiol, CS; broken C-S in CSC1CCCC(C)N1 281.9, S-H in hydrogen sulfide, S 380.5; formed C-S in CC1CCCC(S)N1 290.5, S-H in methanethiol, CS 360.3; ΔH 662.4 - 650.8 = 11.6 kJ/mol

CSC1CCCC(N)N1 + chlorine, ClCl → CSC1CCCC(Cl)N1 + NCl; broken C-N in CSC1CCCC(N)N1 348.3, Cl-Cl in chlorine, ClCl 242.0; formed C-Cl in CSC1CCCC(Cl)N1 348.7, N-Cl in NCl 256.4; ΔH 590.3 - 605.1 = -14.8 kJ/mol